Calculated enthalpies of homolysis (gas phase, 298.15 K, from a machine-learned potential, ±0.02 eV)

COC1COC(S)C1

bond: radicals formed; enthalpy of homolysis (eV)
C-H: COC1[CH]C(S)OC1 + [H] (hydrogen atom); 4.303
C-H: CO[C]1COC(S)C1 + [H] (hydrogen atom); 4.157
C-H: [CH2]OC1COC(S)C1 + [H] (hydrogen atom); 4.152
C-H: COC1[CH]OC(S)C1 + [H] (hydrogen atom); 4.083
C-H: COC1CO[C](S)C1 + [H] (hydrogen atom); 4.016
S-H: COC1COC([S])C1 + [H] (hydrogen atom); 3.809
C-O: C[O] (methoxy radical) + SC1C[CH]CO1; 3.663
C-O: [CH3] (methyl radical) + [O]C1COC(S)C1; 3.636
C-S: COC1C[CH]OC1 + [SH] (sulfanyl radical); 3.113

CCC[SiH2]N(C)C

C-H: [CH2]CC[SiH2]N(C)C + [H] (hydrogen atom); 4.394
C-H: CC[CH][SiH2]N(C)C + [H] (hydrogen atom); 4.192
C-H: C[CH]C[SiH2]N(C)C + [H] (hydrogen atom); 4.169
N-Si: CCC[SiH2] + C[N]C; 4.052
C-H: [CH2]N(C)[SiH2]CCC + [H] (hydrogen atom); 3.950
Si-H: CCC[SiH]N(C)C + [H] (hydrogen atom); 3.936
C-C: [CH3] (methyl radical) + [CH2]C[SiH2]N(C)C; 3.752
C-C: [CH2]C (ethyl radical) + [CH2][SiH2]N(C)C; 3.714
C-N: CCC[SiH2][N]C + [CH3] (methyl radical); 3.680
C-Si: [CH2]CC + CN(C)[SiH2]; 3.667

CC(=O)N1CCC(S)C1

C-H: CC(=O)N1C[CH]C(S)C1 + [H] (hydrogen atom); 4.292
C-H: [CH2]C(=O)N1CCC(S)C1 + [H] (hydrogen atom); 4.283
C-H: CC(=O)N1CC[C](S)C1 + [H] (hydrogen atom); 4.046
C-H: CC(=O)N1[CH]CC(S)C1 + [H] (hydrogen atom); 3.941
C-N: C[C]=O (acetyl radical) + SC1CC[N]C1; 3.920
C-H: CC(=O)N1[CH]C(S)CC1 + [H] (hydrogen atom); 3.916
C-C: [CH3] (methyl radical) + O=[C]N1CCC(S)C1; 3.811
S-H: CC(=O)N1CCC([S])C1 + [H] (hydrogen atom); 3.807
C-S: CC(=O)N1C[CH]CC1 + [SH] (sulfanyl radical); 3.185

CSC=CC1CC1Br

C-C: [CH]=CSC + BrC1[CH]C1; 4.779
C-H: CSC=CC1[CH]C1Br + [H] (hydrogen atom); 4.678
C-H: CSC=[C]C1CC1Br + [H] (hydrogen atom); 4.649
C-H: CSC=CC1C[C]1Br + [H] (hydrogen atom); 4.551
C-H: CS[C]=CC1CC1Br + [H] (hydrogen atom); 4.472
C-H: [CH2]SC=CC1CC1Br + [H] (hydrogen atom); 4.082
C-H: CSC=C[C]1CC1Br + [H] (hydrogen atom); 3.952
C-S: C[S] + [CH]=CC1CC1Br; 3.718
C-Br: CSC=CC1[CH]C1 + [Br] (bromine atom); 3.354
C-S: [CH3] (methyl radical) + [S]C=CC1CC1Br; 2.836

C#CCC1C=C1

C-H: [C]#CCC1C=C1 + [H] (hydrogen atom); 5.773
C-C: [C]#C + [CH2]C1C=C1; 5.231
C-H: C#CCC1[C]=C1 + [H] (hydrogen atom); 4.697
C-H: C#CC[C]1C=C1 + [H] (hydrogen atom); 4.349
C-H: C#C[CH]C1C=C1 + [H] (hydrogen atom); 3.701
C-C: C#C[CH2] + [CH]1C=C1; 3.437

CSCC(C)(C)C

C-H: [CH2]C(C)(C)CSC + [H] (hydrogen atom); 4.435
C-H: [CH2]SCC(C)(C)C + [H] (hydrogen atom); 4.042
C-H: CS[CH]C(C)(C)C + [H] (hydrogen atom); 4.026
C-C: CSC[C](C)C + [CH3] (methyl radical); 3.707
C-C: [CH2]SC + C[C](C)C (tert-butyl radical); 3.417
C-S: C[S] + [CH2]C(C)(C)C; 3.167
C-S: [CH3] (methyl radical) + CC(C)(C)C[S]; 3.131